# Bond strengths, calculated (isolated molecules, 298.15 K, ±2 kJ/mol)

## C=CC(C=O)OC=CC#CC

bond	radicals formed	bond dissociation enthalpy (kJ/mol)
C-C	[CH]=COC(C=C)C=O + [C]#CC	578
C-C	[C]#CC=COC(C=C)C=O + methyl radical, [CH3]	499
C-H	[CH]=CC(C=O)OC=CC#CC + hydrogen atom, [H]	469
C-H	C=CC(C=O)O[C]=CC#CC + hydrogen atom, [H]	461
C-H	C=[C]C(C=O)OC=CC#CC + hydrogen atom, [H]	459
C-O	C=CC([O])C=O + [CH]=CC#CC	427
C-H	C=CC(C=O)OC=[C]C#CC + hydrogen atom, [H]	425
C-H	C=CC([C]=O)OC=CC#CC + hydrogen atom, [H]	375
C-H	[CH2]C#CC=COC(C=C)C=O + hydrogen atom, [H]	364
C-C	vinyl radical, [CH]=C + CC#CC=CO[CH]C=O	359
C-H	C=C[C](C=O)OC=CC#CC + hydrogen atom, [H]	318
C-C	C=C[CH]OC=CC#CC + formyl radical, [CH]=O	268
C-O	C=C[CH]C=O + CC#CC=C[O]	148

## CC(=O)OC=NCc1ccc(Cl)cc1

bond	radicals formed	bond dissociation enthalpy (kJ/mol)
C-H	CC(=O)OC=NCc1c[c]c(Cl)cc1 + hydrogen atom, [H]	478
C-H	CC(=O)OC=NCc1[c]cc(Cl)cc1 + hydrogen atom, [H]	474
C-H	CC(=O)O[C]=NCc1ccc(Cl)cc1 + hydrogen atom, [H]	431
C-H	[CH2]C(=O)OC=NCc1ccc(Cl)cc1 + hydrogen atom, [H]	411
C-Cl	CC(=O)OC=NCc1cc[c]cc1 + chlorine atom, [Cl]	408
C-C	methyl radical, [CH3] + O=[C]OC=NCc1ccc(Cl)cc1	396
C-O	CC([O])=O + [CH]=NCc1ccc(Cl)cc1	388
C-C	[CH2]N=COC(C)=O + Clc1cc[c]cc1	383
C-O	acetyl radical, C[C]=O + [O]C=NCc1ccc(Cl)cc1	346
C-H	CC(=O)OC=N[CH]c1ccc(Cl)cc1 + hydrogen atom, [H]	323
C-N	CC(=O)OC=[N] + [CH2]c1ccc(Cl)cc1	286

## CCc1ccnc(S(C)(=O)=O)n1

bond	radicals formed	bond dissociation enthalpy (kJ/mol)
C-H	CCc1[c]cnc(S(C)(=O)=O)n1 + hydrogen atom, [H]	480
C-H	CCc1c[c]nc(S(C)(=O)=O)n1 + hydrogen atom, [H]	452
C-H	[CH2]S(=O)(=O)c1nccc(CC)n1 + hydrogen atom, [H]	439
C-H	[CH2]Cc1ccnc(S(C)(=O)=O)n1 + hydrogen atom, [H]	428
C-C	ethyl radical, [CH2]C + CS(=O)(=O)c1n[c]ccn1	424
C-H	C[CH]c1ccnc(S(C)(=O)=O)n1 + hydrogen atom, [H]	367
C-C	methyl radical, [CH3] + [CH2]c1ccnc(S(C)(=O)=O)n1	338
C-S	CCc1ccn[c]n1 + C[S](=O)=O	310
C-S	CCc1ccnc([S](=O)=O)n1 + methyl radical, [CH3]	310

## C[Si](C)(C)CC(CN)Oc1ccccc1

bond	radicals formed	bond dissociation enthalpy (kJ/mol)
C-H	C[Si](C)(C)CC(CN)Oc1cc[c]cc1 + hydrogen atom, [H]	476
C-H	C[Si](C)(C)CC(CN)Oc1[c]cccc1 + hydrogen atom, [H]	470
C-H	C[Si](C)(C)CC(CN)Oc1c[c]ccc1 + hydrogen atom, [H]	470
C-O	C[Si](C)(C)CC([O])CN + phenyl radical, [c]1ccccc1	427
C-H	[CH2][Si](C)(C)CC(CN)Oc1ccccc1 + hydrogen atom, [H]	423
N-H	C[Si](C)(C)CC(C[NH])Oc1ccccc1 + hydrogen atom, [H]	420
C-H	C[Si](C)(C)[CH]C(CN)Oc1ccccc1 + hydrogen atom, [H]	407
C-H	C[Si](C)(C)C[C](CN)Oc1ccccc1 + hydrogen atom, [H]	397
C-Si	methyl radical, [CH3] + C[Si](C)CC(CN)Oc1ccccc1	388
C-H	C[Si](C)(C)CC([CH]N)Oc1ccccc1 + hydrogen atom, [H]	386
C-Si	C[Si](C)C + [CH2]C(CN)Oc1ccccc1	381
C-N	[CH2]C(C[Si](C)(C)C)Oc1ccccc1 + amino radical, [NH2]	361
C-C	[CH2][Si](C)(C)C + NC[CH]Oc1ccccc1	357
C-C	C[Si](C)(C)C[CH]Oc1ccccc1 + [CH2]N	330
C-O	C[Si](C)(C)C[CH]CN + phenoxy radical, [O]c1ccccc1	282

## COCCC(Cl)c1ccc(N)cc1

bond	radicals formed	bond dissociation enthalpy (kJ/mol)
C-H	COCCC(Cl)c1c[c]c(N)cc1 + hydrogen atom, [H]	473
C-H	COCCC(Cl)c1[c]cc(N)cc1 + hydrogen atom, [H]	473
C-N	COCCC(Cl)c1cc[c]cc1 + amino radical, [NH2]	437
C-C	COCC[CH]Cl + Nc1cc[c]cc1	429
C-H	COC[CH]C(Cl)c1ccc(N)cc1 + hydrogen atom, [H]	418
C-H	[CH2]OCCC(Cl)c1ccc(N)cc1 + hydrogen atom, [H]	405
C-H	CO[CH]CC(Cl)c1ccc(N)cc1 + hydrogen atom, [H]	399
N-H	COCCC(Cl)c1ccc([NH])cc1 + hydrogen atom, [H]	380
C-H	COCC[C](Cl)c1ccc(N)cc1 + hydrogen atom, [H]	368
C-C	[CH2]OC + [CH2]C(Cl)c1ccc(N)cc1	368
C-O	methoxy radical, C[O] + [CH2]CC(Cl)c1ccc(N)cc1	364
C-O	methyl radical, [CH3] + Nc1ccc(C(Cl)CC[O])cc1	353
C-C	[CH2]COC + Nc1ccc([CH]Cl)cc1	327
C-Cl	COCC[CH]c1ccc(N)cc1 + chlorine atom, [Cl]	310

## CN(C)C(=O)Cc1ccc(Cl)cc1

bond	radicals formed	bond dissociation enthalpy (kJ/mol)
C-H	CN(C)C(=O)Cc1c[c]c(Cl)cc1 + hydrogen atom, [H]	479
C-H	CN(C)C(=O)Cc1[c]cc(Cl)cc1 + hydrogen atom, [H]	471
C-C	[CH2]C(=O)N(C)C + Clc1cc[c]cc1	421
C-Cl	CN(C)C(=O)Cc1cc[c]cc1 + chlorine atom, [Cl]	406
C-H	[CH2]N(C)C(=O)Cc1ccc(Cl)cc1 + hydrogen atom, [H]	391
C-N	C[N]C + O=[C]Cc1ccc(Cl)cc1	382
C-N	methyl radical, [CH3] + C[N]C(=O)Cc1ccc(Cl)cc1	372
C-H	CN(C)C(=O)[CH]c1ccc(Cl)cc1 + hydrogen atom, [H]	361
C-C	CN(C)[C]=O + [CH2]c1ccc(Cl)cc1	304